**Vibrations (computed, isolated molecules, harmonic)**

**CC(C)CSCC(C)(C)C, C9H20S**

Harmonic vibrations (cm^-1): 40, 49, 61, 120, 173, 215, 227, 233, 237, 273, 282, 302, 319, 339, 352, 390, 400, 405, 428, 467, 724, 747, 788, 816, 846, 888, 931, 933, 954, 955, 961, 970, 976, 1045, 1048, 1106, 1140, 1169, 1204, 1222, 1255, 1275, 1288, 1310, 1320, 1356, 1376, 1398, 1400, 1404, 1419, 1424, 1456, 1465, 1485, 1492, 1495, 1496, 1498, 1509, 1511, 1513, 1519, 1526, 3020, 3020, 3022, 3025, 3026, 3028, 3037, 3040, 3089, 3093, 3095, 3097, 3098, 3100, 3103, 3103, 3109, 3110, 3114, 3124
Zero-point energy: 172.1 kcal/mol
Entropy at 298.15 K (vibrations below 60 cm^-1 counted as 60): 476.6 J/(mol K)
Rotational constants (GHz): 2.036, 0.538, 0.497

**CO[C@@H]1C[C@@H]([N+](=O)[O-])C[C@H](S(=O)(=O)[C@@]2(CO)OCC[C@H](NO)O2)C1, C12H22N2O9S**

Harmonic vibrations (cm^-1): 20, 26, 30, 50, 72, 76, 89, 102, 108, 113, 122, 140, 169, 175, 196, 214, 226, 242, 250, 260, 277, 305, 315, 322, 325, 335, 352, 361, 365, 371, 408, 419, 450, 484, 509, 524, 537, 572, 587, 616, 647, 661, 708, 743, 760, 811, 836, 847, 861, 872, 897, 904, 927, 942, 945, 961, 962, 1028, 1037, 1074, 1077, 1080, 1100, 1104, 1116, 1120, 1128, 1139, 1148, 1163, 1178, 1187, 1206, 1207, 1214, 1235, 1242, 1256, 1258, 1265, 1298, 1305, 1316, 1329, 1344, 1352, 1358, 1361, 1365, 1369, 1379, 1384, 1393, 1405, 1412, 1416, 1420, 1421, 1450, 1476, 1479, 1484, 1488, 1495, 1498, 1506, 1516, 1517, 1525, 1605, 3006, 3012, 3041, 3053, 3060, 3063, 3063, 3070, 3082, 3082, 3101, 3113, 3121, 3123, 3134, 3135, 3141, 3147, 3154, 3495, 3811, 3833
Zero-point energy: 235.1 kcal/mol
Entropy at 298.15 K (vibrations below 60 cm^-1 counted as 60): 686.7 J/(mol K)
Rotational constants (GHz): 0.309, 0.169, 0.153